Geometry and vibrations, calculated (gas phase, Å, at the energy minimum):

**OCSC[SiH3], C2H8OSSi**

13
C2H8OSSi
O -0.03 1.44 -2.12
H 1.09 0.49 0.12
H -2.07 1.02 -2.00
S -1.05 -0.41 -0.44
Si 0.92 -1.48 1.59
H -0.09 0.77 1.42
C -1.18 1.13 -1.37
H -0.18 -2.17 2.28
H 1.54 -2.40 0.61
H -1.33 1.96 -0.68
C 0.28 0.04 0.70
H 1.94 -1.06 2.57
H 0.16 0.69 -2.69

Harmonic vibrations (cm^-1): 34, 103, 152, 159, 240, 322, 444, 524, 560, 718, 742, 802, 837, 930, 944, 963, 968, 1066, 1098, 1157, 1198, 1327, 1401, 1444, 1489, 2256, 2263, 2268, 3040, 3042, 3101, 3124, 3820
Zero-point energy: 254.4 kJ/mol
Entropy at 298.15 K (vibrations below 60 cm^-1 counted as 60): 365.6 J/(mol K)
Rotational constants (GHz): 7.458, 1.376, 1.254

**OCSCc1ccco1, C6H8O2S**

17
C6H8O2S
C 0.75 1.56 1.50
O 1.82 0.86 2.11
H 1.95 -0.24 -0.34
S 1.06 1.98 -0.23
C 1.18 0.29 -0.90
C -0.56 -1.41 0.01
O -1.04 -0.15 -1.76
H -0.02 -1.83 0.84
C -1.90 -1.71 -0.42
C -2.13 -0.92 -1.49
H -2.58 -2.42 0.01
H -0.11 0.90 1.56
C -0.09 -0.46 -0.84
H 2.61 1.40 2.01
H 0.53 2.50 1.99
H 1.51 0.41 -1.93
H -2.97 -0.79 -2.15

Harmonic vibrations (cm^-1): 38, 57, 109, 136, 237, 322, 326, 347, 446, 610, 628, 713, 723, 747, 754, 826, 847, 880, 901, 939, 965, 1029, 1061, 1101, 1158, 1189, 1198, 1244, 1279, 1298, 1332, 1400, 1428, 1456, 1492, 1547, 1637, 3047, 3081, 3124, 3142, 3256, 3268, 3293, 3822
Zero-point energy: 349.5 kJ/mol
Entropy at 298.15 K (vibrations below 60 cm^-1 counted as 60): 398.2 J/(mol K)
Rotational constants (GHz): 2.761, 0.877, 0.754

**SCSC[C@H]1CO1, C4H8OS2**

15
C4H8OS2
C 1.31 -1.45 0.89
H 1.85 0.82 0.66
H -1.00 1.65 -2.45
C -0.73 1.47 -1.42
H -0.76 2.32 -0.75
C -0.88 0.13 -0.85
H 1.77 -2.34 1.31
H 1.50 -1.43 -0.17
H -1.26 -0.66 -1.50
S -0.46 -1.65 1.23
O 0.41 0.61 -1.24
S 2.13 -0.03 1.66
C -1.09 -0.08 0.62
H -2.16 -0.09 0.84
H -0.63 0.74 1.18

Harmonic vibrations (cm^-1): 73, 91, 143, 194, 235, 304, 323, 374, 450, 666, 729, 749, 773, 796, 860, 910, 956, 994, 1100, 1101, 1161, 1172, 1199, 1237, 1244, 1273, 1289, 1428, 1439, 1461, 1531, 2704, 3052, 3087, 3109, 3115, 3148, 3154, 3212
Zero-point energy: 304.1 kJ/mol
Entropy at 298.15 K (vibrations below 60 cm^-1 counted as 60): 380.7 J/(mol K)
Rotational constants (GHz): 2.377, 1.356, 0.984

**[SiH3]CSCS, C2H8S2Si**

13
C2H8S2Si
H -1.44 2.52 0.88
H -2.95 0.38 1.01
S -0.32 1.02 -0.53
H 1.48 -0.10 0.60
H -0.00 -1.08 0.56
H -0.09 1.78 1.74
H 2.13 -0.46 -2.35
S -2.01 0.44 1.96
C -0.93 1.59 1.07
C 0.64 -0.42 -0.02
H 2.08 -2.49 -1.05
H 0.15 -1.83 -2.34
Si 1.28 -1.34 -1.52

Harmonic vibrations (cm^-1): 37, 94, 144, 146, 210, 233, 336, 528, 561, 658, 721, 755, 797, 809, 838, 942, 962, 969, 971, 1097, 1149, 1199, 1245, 1442, 1444, 2256, 2263, 2268, 2707, 3030, 3067, 3090, 3134
Zero-point energy: 239.8 kJ/mol
Entropy at 298.15 K (vibrations below 60 cm^-1 counted as 60): 380.0 J/(mol K)
Rotational constants (GHz): 5.414, 1.028, 0.918

**c1cc(CSCC2CC2)ccn1, C10H13NS**

25
C10H13NS
C 2.86 -0.27 -1.30
H -2.62 0.52 -1.21
C -1.49 0.01 0.53
H 3.23 0.05 -0.34
C -1.59 0.98 1.53
H 1.51 2.41 -1.12
H 3.62 -0.54 -2.02
C 1.57 -1.05 -1.32
C 0.98 1.47 -0.98
H -1.16 -2.62 2.63
H -1.69 2.02 1.27
S -0.73 1.86 -1.43
H -1.26 -2.11 0.22
C -1.53 0.59 2.86
H 1.09 -1.23 -0.37
H 1.02 1.22 0.08
H -1.60 1.33 3.64
H -1.22 -0.49 -1.53
C -1.34 -1.31 0.94
C 1.60 0.38 -1.81
H 1.46 -1.83 -2.05
C -1.58 0.35 -0.93
N -1.38 -0.68 3.26
H 1.53 0.52 -2.87
C -1.29 -1.60 2.30

Harmonic vibrations (cm^-1): 29, 54, 58, 110, 141, 193, 224, 279, 341, 346, 386, 405, 483, 569, 674, 714, 735, 765, 787, 807, 820, 839, 841, 867, 892, 904, 953, 983, 1006, 1009, 1009, 1050, 1082, 1090, 1104, 1125, 1143, 1187, 1207, 1220, 1224, 1241, 1256, 1263, 1279, 1294, 1365, 1410, 1441, 1462, 1466, 1476, 1518, 1529, 1608, 1644, 3035, 3054, 3090, 3107, 3141, 3147, 3169, 3170, 3173, 3187, 3200, 3228, 3242
Zero-point energy: 549.4 kJ/mol
Entropy at 298.15 K (vibrations below 60 cm^-1 counted as 60): 448.9 J/(mol K)
Rotational constants (GHz): 1.244, 0.558, 0.458

**c1ccc(CSCC2CC2)cc1, C11H14S**

26
C11H14S
H -0.51 -2.78 -1.70
C 1.06 -1.23 -1.82
C -1.52 2.43 -0.59
S 1.53 -0.91 1.84
C -0.25 1.90 -0.37
C -0.94 1.13 1.79
C -2.21 1.66 1.57
H -1.74 2.93 -1.53
H 2.00 1.37 1.72
H -3.49 2.71 0.21
C 0.55 -2.64 -1.83
C -2.50 2.31 0.38
H 1.02 -3.35 -2.50
C 1.45 0.71 1.04
C 0.06 1.25 0.82
H 0.34 -0.44 -1.66
H 0.51 2.00 -1.14
H 0.48 -2.88 1.17
H 2.35 -2.52 -0.56
H 1.88 -0.98 -2.47
C 0.63 -1.93 0.65
H 1.99 0.68 0.10
H -0.36 -1.49 0.48
C 1.34 -2.14 -0.66
H -0.71 0.61 2.71
H -2.96 1.56 2.34

Harmonic vibrations (cm^-1): 29, 54, 59, 109, 140, 196, 222, 284, 341, 346, 406, 413, 469, 570, 626, 705, 714, 736, 772, 788, 807, 827, 841, 862, 865, 893, 936, 956, 992, 1006, 1008, 1018, 1049, 1050, 1081, 1098, 1125, 1144, 1172, 1191, 1198, 1207, 1219, 1225, 1262, 1266, 1288, 1333, 1359, 1410, 1461, 1465, 1476, 1488, 1518, 1531, 1632, 1651, 3034, 3050, 3089, 3102, 3141, 3146, 3168, 3168, 3179, 3188, 3196, 3207, 3228, 3241
Zero-point energy: 580.3 kJ/mol
Entropy at 298.15 K (vibrations below 60 cm^-1 counted as 60): 450.1 J/(mol K)
Rotational constants (GHz): 1.228, 0.560, 0.458